Conformers of CC(=O)[C@@]1(Oc2cnns2)CC[C@@H](S(C)(=O)=O)CN1, calculated (gas phase, atoms numbered as in the SMILES, hydrogens last, from a machine-learned potential, ±0.1 kcal/mol)

conformer,shape,relative energy (kcal/mol)
1,C1-C2-C4-O5 -38°; C2-C4-O5-C6 -165°; C4-O5-C6-C7 78°; C12-C13-S14-C15 -165°; hydrogen bond N19-H···O3 2.11 Å,0.00
2,C1-C2-C4-O5 73°; C2-C4-O5-C6 77°; C4-O5-C6-C7 140°; C12-C13-S14-C15 -79°; C2 on C4 equatorial; O5 on C4 axial; S14 on C13 axial,0.13
3,C1-C2-C4-O5 50°; C2-C4-O5-C6 60°; C4-O5-C6-C7 -4°; C12-C13-S14-C15 64°,0.28
4,C1-C2-C4-O5 -154°; C2-C4-O5-C6 66°; C4-O5-C6-C7 -20°; C12-C13-S14-C15 68°; C2 on C4 equatorial; O5 on C4 axial; S14 on C13 axial,0.73
5,C1-C2-C4-O5 44°; C2-C4-O5-C6 63°; C4-O5-C6-C7 177°; C12-C13-S14-C15 63°,0.73